# Isomers of C15H16N4O3 (computed, isolated molecules, 298.15 K, from a machine-learned potential, ±1.3 kJ/mol)

isomer	ΔH relative to the lowest isomer listed (kJ/mol)
CN(C)/C(=N/O)c1ccc(O[C@H]2COc3ncncc32)cc1	0
CN(C)/C(=N\O)c1ccc(O[C@H]2COc3ncncc32)cc1	9